**Calculated reaction enthalpies from bond strengths (gas phase, 298.15 K, bond dissociation enthalpies in kcal/mol, machine-learned potential, ±0.5 kcal/mol)**

CC(=O)OC(N)C(=O)O + methane (C) → COC(=O)C(N)OC(C)=O + hydrogen ([H][H]); broken O-H in CC(=O)OC(N)C(=O)O 110.2, C-H in methane (C) 104.7; formed O-C in COC(=O)C(N)OC(C)=O 88.6, H-H in hydrogen ([H][H]) 104.1; ΔH 214.9 - 192.7 = 22.2 kcal/mol